## Electron affinities of radicals, computed (isolated molecules, 298.15 K, from a machine-learned potential, ±0.03 eV)

radical: anion | electron affinity (eV)
CSCC(C)(C#Cc1csc([NH])c1C(=O)O)CB(O)OCCO: CSCC(C)(C#Cc1csc([NH-])c1C(=O)O)CB(O)OCCO | 2.790
CSCC(C)(C#Cc1csc(N)c1C([O])=O)CB(O)OCCO: CSCC(C)(C#Cc1csc(N)c1C(=O)[O-])CB(O)OCCO | 4.235
CSCC(C)(C#Cc1csc(N)c1C(=O)O)CB(O)OCC[O]: CSCC(C)(C#Cc1csc(N)c1C(=O)O)CB(O)OCC[O-] | 1.929
C=CC=CC(=O)[CH]CO: C=CC=CC(=O)[CH-]CO | 2.429
C=CC=CC(=O)CC[O]: C=CC=CC(=O)CC[O-] | 2.419
CC([NH])CCCl: CC([NH-])CCCl | 1.216